Acidities, calculated (isolated molecules, 298.15 K, machine-learned potential, ±0.5 kcal/mol)

C=Cc1ccc(C(C)=O)[nH]1:

ion formed: atom, deprotonation enthalpy (kcal/mol)
- C=Cc1ccc(C(C)=O)[n-]1: N, 342.6
- C=Cc1ccc(C([CH2-])=O)[nH]1: C, 359.6

C=Cc1ccc(C2CC2)[nH]1:

- C=Cc1ccc(C2CC2)[n-]1: N, 350.9

C=Cc1ccc(C=O)[nH]1:

- C=Cc1ccc(C=O)[n-]1: N, 340.7

C=Cc1ccc(N)[nH]1:

- C=Cc1ccc(N)[n-]1: N, 351.3
- C=Cc1ccc([NH-])[nH]1: N, 359.2